Distorted molecules, computed positions (Å) and forces (meV/Å, ±9). Atoms in the order of the SMILES, hydrogens last

## CC(C)CC(=S)c1cccs1

Energy above the relaxed shape: 2010 meV

23
positions, forces
C -0.175 -1.820 0.507 4037 492 1695
C -1.369 -1.283 -0.171 544 -256 -539
C -1.748 -2.143 -1.327 308 -1543 -823
C -1.174 0.112 -0.675 -1616 1926 -1419
C -0.949 1.129 0.433 3715 -601 -2100
S -2.055 1.605 1.418 -2622 861 2089
C 0.440 1.630 0.540 2487 -730 -1108
C 1.613 1.285 -0.325 -1000 7452 11275
C 2.777 1.955 0.340 355 -1677 -4498
C 2.518 2.755 1.401 229 -1491 -823
S 0.951 2.637 1.925 -2197 -541 -757
H 0.770 -1.794 -0.128 -1235 -206 188
H 0.229 -1.173 1.392 -1215 -994 -1229
H -0.246 -2.852 0.885 -320 405 -212
H -2.129 -1.280 0.556 -1339 143 752
H -2.659 -1.834 -1.809 -265 290 -300
H -0.941 -2.263 -2.071 -228 670 142
H -1.885 -3.183 -1.044 -283 -133 451
H -2.210 0.456 -1.133 2129 -720 477
H -0.365 0.139 -1.472 -1072 42 931
H 1.514 0.726 -1.066 -200 -4604 -6366
H 3.752 1.875 -0.245 -1113 298 1390
H 3.259 3.200 1.981 902 917 784

Bond to hydrogen, length, relaxed length, force on H away from its neighbour:
C1–H12 1.139 1.093 -1134
C1–H13 1.168 1.090 -1902
C1–H14 1.101 1.090 -432
C2–H15 1.052 1.093 1488
C3–H16 1.076 1.090 442
C3–H17 1.104 1.092 -335
C3–H18 1.086 1.090 280
C4–H19 1.184 1.090 -2257
C4–H20 1.136 1.091 -1416
C8–H21 0.933 1.079 7832
C9–H22 1.140 1.080 -1686
C10–H23 1.041 1.078 1471

## O=CN(CF)C[N+](=O)[O-]

Energy above the relaxed shape: 2043 meV

14
positions, forces
O 1.735 1.056 -1.581 346 6676 -6160
C 1.624 0.231 -0.859 -787 -9980 10233
N 0.388 -0.294 -0.117 1930 3073 -4332
C 0.339 -1.381 0.691 1972 812 4066
F -0.033 -2.529 0.179 -953 -2191 -1747
C -0.721 0.291 -0.608 -4506 809 115
N -1.316 1.372 0.413 840 -1002 -4964
O -2.230 1.965 -0.065 -2658 1049 -452
O -0.699 1.655 1.343 2461 848 4874
H 2.334 -0.434 -0.239 705 1060 -1588
H -0.312 -1.162 1.555 66 -84 -343
H 1.359 -1.514 1.115 -344 36 -186
H -0.663 0.886 -1.582 160 -1094 1500
H -1.632 -0.346 -0.531 770 -11 -1015

Bond to hydrogen, length, relaxed length, force on H away from its neighbour:
C2–H10 1.154 1.097 -1031
C4–H11 1.104 1.087 -324
C4–H12 1.113 1.088 -391
C6–H13 1.143 1.084 -1840
C6–H14 1.114 1.086 -693

## NC(=O)C=C=C[C@H]1CO1

Energy above the relaxed shape: 272 meV

16
positions, forces
N -2.343 -1.225 0.828 -21 -16 5
C -2.754 0.037 0.549 52 31 -10
O -3.924 0.363 0.504 -33 -7 3
C -1.674 1.034 0.276 -29 -14 -8
C -0.396 0.753 0.324 -74 55 161
C 0.868 0.419 0.362 -154 -296 -1223
C 1.552 -0.092 -0.895 3758 705 5345
C 3.044 0.109 -0.941 -1132 -396 -385
O 2.508 -1.160 -0.566 -501 459 -600
H -1.370 -1.451 0.911 5 1 2
H -3.039 -1.908 1.060 8 7 -2
H -2.028 2.027 0.035 -9 3 -4
H 1.427 0.501 1.287 142 -74 -190
H 1.013 -0.196 -1.726 -1964 -505 -3141
H 3.571 0.633 -0.154 -196 118 19
H 3.494 0.144 -1.925 147 -69 26

Bond to hydrogen, length, relaxed length, force on H away from its neighbour:
N1–H10 1.002 1.002 5
N1–H11 1.002 1.002 -11
C4–H12 1.081 1.081 7
C6–H13 1.084 1.084 -95
C7–H14 0.996 1.083 3736
C8–H15 1.082 1.082 -24
C8–H16 1.083 1.083 35

## CN(CCC#N)C(=O)CN

Energy above the relaxed shape: 555 meV

21
positions, forces
C -1.084 1.187 0.859 251 -1296 -1681
N -0.376 -0.106 0.529 -789 1994 844
C 0.507 -0.649 1.509 -1258 -598 2785
C 1.949 -0.344 1.322 269 2112 -975
C 2.213 1.116 1.314 -545 -1944 83
N 2.337 2.252 1.309 249 1656 -17
C -0.339 -0.679 -0.698 -1973 2222 169
O 0.312 -1.658 -0.874 1496 -2215 -994
C -1.221 -0.019 -1.785 982 642 -100
N -1.086 -0.642 -3.092 -4416 -1782 1536
H -2.025 1.219 0.305 155 4 139
H -1.311 1.225 1.896 -20 -151 833
H -0.490 2.042 0.577 243 237 14
H 0.195 -0.276 2.555 272 -488 -1625
H 0.384 -1.742 1.526 112 328 -35
H 2.564 -0.748 2.063 774 -913 1176
H 2.264 -0.692 0.370 372 -583 -838
H -2.249 -0.025 -1.446 -299 -185 -56
H -0.952 1.074 -1.850 -124 -1044 -39
H -0.179 -0.636 -3.348 3646 -26 -1054
H -1.359 -1.673 -3.007 601 2029 -168

Bond to hydrogen, length, relaxed length, force on H away from its neighbour:
C1–H11 1.092 1.086 -204
C1–H12 1.062 1.088 812
C1–H13 1.079 1.090 318
C3–H14 1.154 1.088 -1705
C3–H15 1.100 1.087 -339
C4–H16 1.044 1.090 1644
C4–H17 1.061 1.088 1053
C9–H18 1.082 1.092 267
C9–H19 1.127 1.092 -1039
N10–H20 0.942 1.013 3795
N10–H21 1.070 1.012 -2122